Reaction energies (computed, isolated molecules, 298.15 K, machine-learned potential, ±0.8 kcal/mol):

reaction: type, reaction enthalpy (kcal/mol), Gibbs energy of reaction (kcal/mol), log10 K
Oc1ccc(Cc2ccccc2)s1 + ClCl (chlorine) → Oc1ccc(C(Cl)c2ccccc2)s1 + Cl (hydrogen chloride): chlorination of a saturated carbon, -28.0, -27.3, 20.0